Computed enthalpies of isomers (isolated molecules, 298.15 K)

C8H14N2O3 (±0.6 kcal/mol):

isomer: enthalpy above the lowest of these (kcal/mol)
- CC(=O)NCC(=O)/C=C(\O)N(C)C: 12.0
- CC(C)(C)CC(=O)O/N=C/C(N)=O: 37.9
- CC(=O)CN(C)C(=O)CNC(C)=O: 7.3
- CC(=O)CCN(C)C(=O)CC(N)=O: 2.4
- CC(=O)CC(=O)N(C)CNC(C)=O: 4.9
- CC(=O)N/C(O)=C\C(=O)CN(C)C: 19.4
- C=C[C@@H](OC/C=C/[N+](=O)[O-])N(C)C: 132.6
- CC(=O)CCC(=O)N(C)CC(N)=O: 0.0
- COC(CC#N)(CNC(C)=O)OC: 33.6
- CC(=O)N/C=N\OC(=O)CC(C)C: 35.8
- C=C[C@@H](OC/C=C/N(C)C)[N+](=O)[O-]: 128.3
- CN(CC1CCC1)C(=O)C[N+](=O)[O-]: 101.6

C12H23N3 (±0.2 kcal/mol):

- C(=C/[C@@H]1CCNC1)/NC[C@H]1CCCCN1: 0.0
- C(=C\[C@@H]1CCNC1)/NC[C@H]1CCCCN1: 1.3
- C(=C/[C@@H]1CCNC1)/NC[C@@H]1CCCCN1: 0.2
- C(=C\[C@@H]1CCNC1)/NC[C@@H]1CCCCN1: 2.7